Calculated bond dissociation enthalpies (isolated molecules, 298.15 K, some bonds left out, machine-learned potential, ±2 kJ/mol)

**COCCCCC(C)C**

bond,radicals formed,bond dissociation enthalpy (kJ/mol)
C-O,[CH3] + CC(C)CCCC[O],349.8
C-O,C[O] + [CH2]CCCC(C)C,359.6
C-C,[CH2]OC + [CH2]CCC(C)C,362.0
C-C,[CH2]CCCOC + C[CH]C,364.5
C-C,C[CH]CCCCOC + [CH3],368.3
C-C,[CH2]CCOC + [CH2]C(C)C,371.8
C-C,[CH2]COC + [CH2]CC(C)C,375.1
C-H,CO[CH]CCCC(C)C + [H],398.3
C-H,[CH2]OCCCCC(C)C + [H],401.9
C-H,COCCCC[C](C)C + [H],404.8
C-H,COCC[CH]CC(C)C + [H],412.4
C-H,COCCC[CH]C(C)C + [H],414.2
C-H,COC[CH]CCC(C)C + [H],418.2
C-H,[CH2]C(C)CCCCOC + [H],425.5

**CC(=O)OC=CCOO**

bond,radicals formed,bond dissociation enthalpy (kJ/mol)
O-O,CC(=O)OC=CC[O] + [OH],188.8
C-O,[CH2]C=COC(C)=O + [O]O,226.4
C-O,C[C]=O + [O]C=CCOO,307.8
O-H,CC(=O)OC=CCO[O] + [H],360.1
C-C,[CH3] + O=[C]OC=CCOO,397.6
C-H,[CH2]C(=O)OC=CCOO + [H],411.5
C-O,CC([O])=O + [CH]=CCOO,422.1
C-H,CC(=O)O[C]=CCOO + [H],461.4
C-H,CC(=O)OC=[C]COO + [H],466.8

**O=c1ccoc(O)c1**

bond,radicals formed,bond dissociation enthalpy (kJ/mol)
O-H,[O]c1cc(=O)cco1 + [H],345.6
C-H,O=c1c[c]oc(O)c1 + [H],476.1
C-O,O=c1c[c]occ1 + [OH],486.3
C-H,O=c1[c]coc(O)c1 + [H],489.1
C-H,O=c1[c]c(O)occ1 + [H],491.5